**Computed electron affinities of radicals (isolated molecules, 298.15 K, machine-learned potential, ±2 kJ/mol)**

{"radical": "[O]B(O)c1cn[nH]n1", "anion": "[O-]B(O)c1cn[nH]n1", "electron_affinity_kj_per_mol": 330}
{"radical": "OB(O)C1=N[N]N=C1", "anion": "OB(O)c1cn[n-]n1", "electron_affinity_kj_per_mol": 342}
{"radical": "[O]B(O)c1cnc2[nH]ccc2c1", "anion": "[O-]B(O)c1cnc2[nH]ccc2c1", "electron_affinity_kj_per_mol": 323}
{"radical": "OB(O)c1cnc2c(c1)C=C[N]2", "anion": "OB(O)c1cnc2[n-]ccc2c1", "electron_affinity_kj_per_mol": 262}
{"radical": "[O]B(O)c1cnc2c(n1)CCOC2", "anion": "[O-]B(O)c1cnc2c(n1)CCOC2", "electron_affinity_kj_per_mol": 342}
{"radical": "[O]B(O)c1cnnc(CSC2CCCNC2)c1", "anion": "[O-]B(O)c1cnnc(CSC2CCCNC2)c1", "electron_affinity_kj_per_mol": 376}
{"radical": "OB(O)c1cnnc(CSC2CCC[N]C2)c1", "anion": "OB(O)c1cnnc(CSC2CCC[N-]C2)c1", "electron_affinity_kj_per_mol": 106}
{"radical": "[O]B(O)c1cnncn1", "anion": "[O-]B(O)c1cnncn1", "electron_affinity_kj_per_mol": 379}
{"radical": "[O]B(O)c1cnnnc1C(F)(F)NCN1CCCC1", "anion": "[O-]B(O)c1cnnnc1C(F)(F)NCN1CCCC1", "electron_affinity_kj_per_mol": 417}
{"radical": "[O]B(O)c1cnno1", "anion": "[O-]B(O)c1cnno1", "electron_affinity_kj_per_mol": 387}
{"radical": "[O]B(O)c1cnns1", "anion": "[O-]B(O)c1cnns1", "electron_affinity_kj_per_mol": 382}